**Enthalpies of homolysis, calculated (gas phase, 298.15 K, some bonds left out, ±0.4 kcal/mol)**

COCNCNC(C)=O:

| bond | radicals formed | enthalpy of homolysis (kcal/mol) |
| --- | --- | --- |
| N-H | COCNC[N]C(C)=O + [H] | 109.7 |
| N-H | COC[N]CNC(C)=O + [H] | 99.5 |
| C-H | [CH2]C(=O)NCNCOC + [H] | 98.2 |
| C-N | COCNC[NH] + C[C]=O | 98.0 |
| C-H | [CH2]OCNCNC(C)=O + [H] | 96.2 |
| C-H | CO[CH]NCNC(C)=O + [H] | 94.8 |
| C-N | [CH2]NCOC + CC([NH])=O | 93.5 |
| C-H | COCN[CH]NC(C)=O + [H] | 92.7 |
| C-C | COCNCN[C]=O + [CH3] | 87.8 |
| C-N | [CH2]OC + CC(=O)NC[NH] | 86.3 |
| C-O | [CH3] + CC(=O)NCNC[O] | 83.9 |
| C-N | COC[NH] + [CH2]NC(C)=O | 82.0 |

COCNCS:

| bond | radicals formed | enthalpy of homolysis (kcal/mol) |
| --- | --- | --- |
| N-H | COC[N]CS + [H] | 98.1 |
| C-H | [CH2]OCNCS + [H] | 96.6 |
| C-H | CO[CH]NCS + [H] | 95.6 |
| C-H | COCN[CH]S + [H] | 90.8 |
| S-H | COCNC[S] + [H] | 87.6 |
| C-N | [CH2]OC + [NH]CS | 85.0 |
| C-O | [CH3] + [O]CNCS | 84.5 |
| C-O | C[O] + [CH2]NCS | 82.7 |
| C-N | COC[NH] + [CH2]S | 79.9 |
| C-S | [CH2]NCOC + [SH] | 70.4 |

COCNCSC:

| bond | radicals formed | enthalpy of homolysis (kcal/mol) |
| --- | --- | --- |
| N-H | COC[N]CSC + [H] | 96.8 |
| C-H | [CH2]OCNCSC + [H] | 96.1 |
| C-H | CO[CH]NCSC + [H] | 94.6 |
| C-H | [CH2]SCNCOC + [H] | 94.5 |
| C-H | COCN[CH]SC + [H] | 89.7 |
| C-N | [CH2]OC + CSC[NH] | 84.2 |
| C-O | [CH3] + CSCNC[O] | 83.6 |
| C-O | C[O] + [CH2]NCSC | 82.9 |
| C-N | COC[NH] + [CH2]SC | 77.6 |
| C-S | COCNC[S] + [CH3] | 73.4 |
| C-S | [CH2]NCOC + C[S] | 67.8 |